Electron affinities of radicals, calculated (isolated molecules, 298.15 K, machine-learned potential, ±0.6 kcal/mol)

radical: anion, electron affinity (kcal/mol)
CC(C)(C)[C](C=O)NC(=O)c1ccccc1: CC(C)(C)[C-](C=O)NC(=O)c1ccccc1, 47.5
CC(=O)O[C](NC(=O)c1ccccc1)S(C)(=O)=O: CC(=O)O[C-](NC(=O)c1ccccc1)S(C)(=O)=O, 50.3
[CH2]C(=O)OC(O)NC(=O)c1ccccc1: [CH2-]C(=O)OC(O)NC(=O)c1ccccc1, 54.1
[CH2]C(=O)OC(NC(=O)c1ccccc1)N(C)C: [CH2-]C(=O)OC(NC(=O)c1ccccc1)N(C)C, 55.4
[CH2]C(=O)OC(NC(=O)c1ccccc1)OC(C)=O: [CH2-]C(=O)OC(NC(=O)c1ccccc1)OC(C)=O, 60.8
[CH2]C(=O)OC(NC(=O)c1ccccc1)S(C)(=O)=O: [CH2-]C(=O)OC(NC(=O)c1ccccc1)S(C)(=O)=O, 63.0
[CH2]S(=O)(=O)C(NC(=O)c1ccccc1)OC(C)=O: [CH2-]S(=O)(=O)C(NC(=O)c1ccccc1)OC(C)=O, 66.7
CC(C)(C)C(C=O)[N]C(=O)c1ccccc1: CC(C)(C)C(C=O)[N-]C(=O)c1ccccc1, 78.4
CC(=O)OC([N]C(=O)c1ccccc1)N(C)C: CC(=O)OC([N-]C(=O)c1ccccc1)N(C)C, 78.6
CC(C)(C)C(Cl)[N]C(=O)c1ccccc1: CC(C)(C)C(Cl)[N-]C(=O)c1ccccc1, 79.8
CC(=O)OC(O)[N]C(=O)c1ccccc1: CC(=O)OC(O)[N-]C(=O)c1ccccc1, 83.9
CC(=O)OC([N]C(=O)c1ccccc1)OC(C)=O: CC(=O)OC([N-]C(=O)c1ccccc1)OC(C)=O, 84.6
CC(=O)OC([N]C(=O)c1ccccc1)S(C)(=O)=O: CC(=O)OC([N-]C(=O)c1ccccc1)S(C)(=O)=O, 88.9